# Geometry, computed (isolated molecules, Å, at the energy minimum)

26
C7H15NO2S
H 2.286 -0.281 -2.150
C 2.022 -0.874 -1.272
H 2.406 -0.368 -0.385
S -2.166 3.466 2.888
C 0.176 -1.895 0.064
H 0.513 -1.390 0.969
C -0.817 2.303 3.148
H -1.062 -1.957 -2.386
H 1.015 1.645 -0.019
C 0.513 -1.079 -1.180
C 0.017 -1.807 -2.426
C -0.613 1.227 1.088
H 2.533 -1.834 -1.349
H -2.969 2.586 2.281
H 0.665 -2.869 0.020
H -0.900 -2.052 0.150
H 0.490 -2.786 -2.509
H -1.210 1.368 3.532
O -1.680 0.681 1.267
H -1.277 0.123 -1.071
H -0.143 2.761 3.864
H 0.013 0.829 -2.049
O -0.028 2.058 1.990
N 0.167 1.109 -0.005
C -0.200 0.278 -1.131
H 0.250 -1.243 -3.330
SMILES: CC(C)(C)CNC(=O)OCS

17
C6H8FNO
C 0.850 0.994 0.756
H -1.247 -1.706 -1.775
H -0.840 1.295 -1.327
H -1.024 -0.008 0.785
H 1.932 1.567 2.494
C -1.561 -0.663 -1.806
C -0.494 0.265 -1.281
C 0.430 -1.396 0.303
H 2.153 -0.130 2.008
F -2.697 -0.548 -1.011
H -1.841 -0.399 -2.823
O 1.089 2.008 0.149
H 0.391 0.190 -1.914
N 0.883 -2.457 0.381
C -0.121 -0.046 0.167
H 0.660 0.347 2.791
C 1.435 0.685 2.104
SMILES: CC(=O)[C@H](C#N)CCF

21
C8H11NO
C 0.600 1.954 0.404
C -1.797 -3.544 -0.046
C -0.399 0.908 0.003
H 0.212 -3.011 -0.405
C -0.617 -2.741 0.247
O -0.955 -1.366 0.049
C 0.636 3.253 -0.346
H -1.351 1.055 0.517
H -0.616 0.988 -1.065
C 1.752 2.261 -0.515
H -0.287 -2.892 1.274
C 0.057 -0.501 0.271
H 2.709 2.498 -0.077
C -2.755 -4.236 -0.277
N 1.198 -0.912 0.640
H 0.807 2.012 1.465
H 1.799 1.712 -1.445
H -3.600 -4.844 -0.481
H 1.825 -0.120 0.741
H -0.059 3.371 -1.164
H 0.841 4.155 0.209
SMILES: C#CCOC(=N)CC1CC1